## Effects of one substituent, computed (gas phase, 298.15 K, ±2 kJ/mol)

### Bond dissociation enthalpy

substituent	molecule	product	bond dissociation enthalpy (kJ/mol)
acetyl	CC(=O)c1ccc(N)cc1	CC(=O)c1[c]cc(N)cc1 + [H]	467.2
aminomethyl	NCc1ccc(N)cc1	NCc1[c]cc(N)cc1 + [H]	469.4
phenyl	Nc1ccc(-c2ccccc2)cc1	Nc1c[c]c(-c2ccccc2)cc1 + [H]	469.9
benzyl	Nc1ccc(Cc2ccccc2)cc1	Nc1c[c]c(Cc2ccccc2)cc1 + [H]	470.6
chloromethyl	Nc1ccc(CCl)cc1	Nc1c[c]c(CCl)cc1 + [H]	472.5
hydroxy	Nc1ccc(O)cc1	Nc1c[c]c(O)cc1 + [H]	473.0
bromo	Nc1ccc(Br)cc1	Nc1c[c]c(Br)cc1 + [H]	476.2
fluoro	Nc1ccc(F)cc1	Nc1c[c]c(F)cc1 + [H]	480.9

substituent	molecule	product	bond dissociation enthalpy (kJ/mol)
methylthio	CSC(O)CC(F)(F)F	CSC([O])CC(F)(F)F + [H]	431.2
H	OCCC(F)(F)F	[O]CCC(F)(F)F + [H]	443.5
hydroxy	OC(O)CC(F)(F)F	[O]C(O)CC(F)(F)F + [H]	448.2
dimethylamino	CN(C)C(O)CC(F)(F)F	CN(C)C([O])CC(F)(F)F + [H]	448.8
ethyl	CCC(O)CC(F)(F)F	CCC([O])CC(F)(F)F + [H]	451.5
hydroxymethyl	OCC(O)CC(F)(F)F	[O]C(CO)CC(F)(F)F + [H]	452.2
aminomethyl	NCC(O)CC(F)(F)F	NCC([O])CC(F)(F)F + [H]	452.9
propargyl	C#CCC(O)CC(F)(F)F	C#CCC([O])CC(F)(F)F + [H]	456.9

### Proton affinity

substituent	molecule	product	proton affinity (kJ/mol)
methylsulfonyl	CS(=O)(=O)C(O)C(=O)OCc1ccccc1	CS(=O)(=O)C([OH2+])C(=O)OCc1ccccc1	793.4
formyl	O=CC(O)C(=O)OCc1ccccc1	O=CC([OH2+])C(=O)OCc1ccccc1	814.7
carboxy	O=C(O)C(O)C(=O)OCc1ccccc1	O=C(O)C([OH2+])C(=O)OCc1ccccc1	816.9
methylthio	CSC(O)C(=O)OCc1ccccc1	CSC([OH2+])C(=O)OCc1ccccc1	818.1
hydroxymethyl	O=C(OCc1ccccc1)C(O)CO	O=C(OCc1ccccc1)C([OH2+])CO	831.7
methoxycarbonyl	COC(=O)C(O)C(=O)OCc1ccccc1	COC(=O)C([OH2+])C(=O)OCc1ccccc1	834.1
acetyl	CC(=O)C(O)C(=O)OCc1ccccc1	CC(=O)C([OH2+])C(=O)OCc1ccccc1	837.3
phenyl	O=C(OCc1ccccc1)C(O)c1ccccc1	O=C(OCc1ccccc1)C([OH2+])c1ccccc1	842.4